Calculated reaction enthalpies from bond strengths (isolated molecules, 298.15 K, bond dissociation enthalpies in kJ/mol, from a machine-learned potential, ±2 kJ/mol)

CC(=O)C(C)Cl + hydrogen sulfide (S) → CC(S)Cl + acetaldehyde (CC=O); broken C-C in CC(=O)C(C)Cl 330.8, S-H in hydrogen sulfide (S) 380.5; formed C-S in CC(S)Cl 295.4, C-H in acetaldehyde (CC=O) 372.9; ΔH 711.3 - 668.3 = 43.0 kJ/mol

CN(C)c1nc(C#N)co1 + hydrogen chloride (Cl) → CN(C)c1nc(C#N)c(Cl)o1 + hydrogen ([H][H]); broken C-H in CN(C)c1nc(C#N)co1 513.4, Cl-H in hydrogen chloride (Cl) 431.1; formed C-Cl in CN(C)c1nc(C#N)c(Cl)o1 427.2, H-H in hydrogen ([H][H]) 435.4; ΔH 944.5 - 862.6 = 81.9 kJ/mol